## Isomers, computed (gas phase, 298.15 K)

### C9H18N3OP (±3 kJ/mol)

isomer: enthalpy above the lowest of these (kJ/mol)
CP(C)C[C@@](C)(CCO)c1nnc[nH]1: 0
CNCNc1cc(P(C)C)oc1NC: 97

### C7H16NP (±0.8 kJ/mol)

CP(C)[C@@H]1CC[C@@H](N)C1: 0
CP(C)[C@@H]1CC[C@H](N)C1: 2

### C12H13ClOS (±3 kJ/mol)

CS[C@@H]1CC[C@H](c2ccc(Cl)cc2)C1=O: 0
C=C(C)CC(=O)SCc1ccc(Cl)cc1: 34
C=CCCSC(=O)Cc1ccc(Cl)cc1: 41
C[S@@](=O)[C@H]1CCC=C1c1ccc(Cl)cc1: 99
C=C[C@@H](CO)S/C=C\c1ccc(Cl)cc1: 131
C=CO[C@@H](/C=C\SC)c1ccc(Cl)cc1: 158
C=C[C@@H](S/C=C\Cl)c1ccc(OC)cc1: 175
C[S@@](=O)/C=C(\c1ccc(Cl)cc1)C1CC1: 214

### C8H11ClO2Si (±2 kJ/mol)

CO[SiH2]OCc1ccc(Cl)cc1: 0
OC[SiH2]OCc1ccc(Cl)cc1: 126
OC(O)([SiH3])Cc1ccc(Cl)cc1: 198

### C8H11Cl2NO4 (±1 kJ/mol)

O=C(O)[C@@]1(Cl)C[C@@H](Cl)COC[C@H]1/C=N\O: 0
O=C(O)[C@@]1(Cl)C[C@@H](Cl)COC[C@H]1/C=N/O: 0
O=C(O)[C@@]1(Cl)C[C@@H](Cl)COC[C@@H]1/C=N\O: 2
O=C(O)[C@@]1(Cl)C[C@H](Cl)COC[C@@H]1/C=N/O: 5

### C2H4BNO4 (±0.8 kJ/mol)

O=[N+]([O-])/C=C\B(O)O: 0
O=[N+]([O-])/C=C/B(O)O: 2